Reaction thermochemistry (computed, isolated molecules, 298.15 K, ±0.7 kcal/mol):

| reaction | reaction enthalpy (kcal/mol) | Gibbs energy of reaction (kcal/mol) |
| --- | --- | --- |
| Cc1ccc(C[SiH3])cc1 + C = C[SiH3] + Cc1ccc(C)cc1 | 1.4 | 0.0 |
| Cc1ccc(C[SiH3])cc1 + ClCl = Cc1ccc(C([SiH3])Cl)cc1 + Cl | -26.5 | -25.8 |
| COC(=O)c1cccc(C(=O)OCC(C)=O)c1 + [H][H] = COC(=O)c1cccc(C(=O)OCC(C)O)c1 | -16.3 | -7.0 |
| COC(=O)c1cccc(C(=O)OCC(C)=O)c1 + ClCl = COC(=O)c1cc(C(=O)OCC(C)=O)ccc1Cl + Cl | -23.9 | -23.2 |
| C#CCN(CC#N)C(=O)O + CO = C#CCN(CC#N)C(=O)OC + O | -4.7 | -3.4 |
| C#CCN(CC#N)C(=O)O + ClCl = C#CC(Cl)N(CC#N)C(=O)O + Cl | -26.3 | -25.6 |
| COCN(C)C(=O)CC1CC1 + O = CNCOC + O=C(O)CC1CC1 | 4.5 | 2.5 |
| COCN(C)C(=O)CC1CC1 + ClCl = COCN(CCl)C(=O)CC1CC1 + Cl | -30.8 | -30.3 |